Geometry (computed, gas phase, Å, at the energy minimum)

**CS[C@H]1C[C@H]2[C@@H](F)CCN[C@@H]2C[C@@H]1C(C)(C)C, C14H26FNS**

Rotational constants (GHz): 0.617, 0.289, 0.218

43
CS[C@H]1C[C@H]2[C@@H](F)CCN[C@@H]2C[C@@H]1C(C)(C)C
C -0.34 -1.23 1.14
C -2.87 -1.20 1.20
C 3.40 1.37 0.11
C 2.57 0.14 -1.91
H -4.99 -0.87 1.16
H -1.54 1.19 1.11
C 1.91 2.49 -1.47
H -4.87 1.14 -0.33
H 1.56 3.22 -0.75
H 2.83 2.87 -1.91
C -0.36 1.02 -0.67
H 3.75 0.46 0.59
H 0.99 1.16 0.98
H 1.79 -3.56 0.06
S 2.38 -1.51 1.17
H 3.37 0.56 -2.53
H -0.28 -0.72 2.11
C 2.20 1.13 -0.81
C -1.60 0.67 0.15
C -4.00 0.80 0.22
H -0.39 2.10 -0.85
H -3.97 1.36 1.17
C 0.90 -0.88 0.32
H -2.92 -2.28 1.35
H -2.76 2.01 -0.85
N -2.81 1.03 -0.58
H 4.23 1.77 -0.48
C -4.12 -0.68 0.53
H 2.98 -3.78 1.35
H -0.36 -2.30 1.34
H 1.27 -3.59 1.76
H 1.72 -0.06 -2.57
H 2.92 -0.80 -1.50
H -4.26 -1.23 -0.41
C 2.05 -3.28 1.08
C -1.62 -0.82 0.43
H 3.16 2.10 0.88
F -2.80 -0.64 2.49
C 0.96 0.64 0.02
H 1.17 2.41 -2.27
H -0.44 0.53 -1.64
H 0.85 -1.41 -0.64
H -1.69 -1.34 -0.53

**CS[C@H]1C[C@H]2C[C@H](F)C[C@H]2CCN1, C10H18FNS**

Rotational constants (GHz): 1.682, 0.370, 0.341

31
CS[C@H]1C[C@H]2C[C@H](F)C[C@H]2CCN1
H 0.36 0.88 2.19
H 0.72 -1.38 2.09
H -0.94 2.37 -1.76
C -1.74 1.65 -1.52
F -3.73 1.46 -0.25
C 3.27 -2.41 1.35
N 0.41 -1.72 0.11
H 0.93 0.78 -1.41
H 0.05 0.04 -2.73
H 4.35 -2.44 1.49
H -1.83 -0.46 -1.13
C 0.37 0.53 1.16
H 1.80 -1.41 -1.48
C -2.55 2.22 -0.38
C -1.04 0.59 0.58
H -2.33 1.50 -2.42
H -0.91 2.74 0.86
H 0.23 -2.13 -1.89
C 0.19 0.01 -1.64
H -1.64 -0.18 1.07
H 2.79 -2.84 2.23
H 1.02 1.21 0.61
H 3.01 -3.00 0.47
C -1.68 1.97 0.83
C 0.72 -1.37 -1.27
H -2.24 2.02 1.76
C -1.13 0.36 -0.96
C 0.96 -0.89 1.15
H -2.86 3.25 -0.51
S 2.79 -0.68 1.15
H 0.64 -2.69 0.28

**CS[C@H]1C[C@H]2C[C@H](F)C[C@@H]2CCN1, C10H18FNS**

Rotational constants (GHz): 1.574, 0.361, 0.325

31
CS[C@H]1C[C@H]2C[C@H](F)C[C@@H]2CCN1
C 1.96 -3.69 -1.43
H 1.11 2.83 0.25
H -2.43 1.92 1.40
H -0.68 -0.87 -1.92
C 1.14 -1.37 -0.15
C 0.28 0.90 0.72
H -0.30 -2.77 -0.05
C 0.71 2.30 1.13
H 0.02 0.33 1.62
C -0.58 2.97 1.56
C -1.00 1.19 -0.08
H 2.33 0.34 0.33
S 2.03 -1.91 -1.67
H -2.18 3.04 0.06
F -0.81 2.67 2.91
C -1.18 -1.17 -0.99
H 2.44 -3.98 -0.50
H 1.67 -1.84 0.68
H 2.49 -4.15 -2.26
H 0.93 -4.05 -1.45
H -0.67 1.59 -1.04
H 1.34 0.57 -1.10
C -1.91 0.00 -0.35
H -2.35 -0.34 0.59
N -0.23 -1.77 -0.05
C -1.68 2.32 0.71
H -2.73 0.32 -1.00
H -0.56 4.06 1.49
H -1.91 -1.94 -1.26
C 1.34 0.15 -0.08
H 1.46 2.33 1.92

**CS[C@H]1C[C@H]2C[C@@](NC(=O)Nc3cnc[nH]3)(S(N)(=O)=O)C[C@H]2CS1, C13H21N5O3S3**

Rotational constants (GHz): 0.267, 0.108, 0.090

45
CS[C@H]1C[C@H]2C[C@@](NC(=O)Nc3cnc[nH]3)(S(N)(=O)=O)C[C@H]2CS1
C 1.31 0.08 -3.01
H -0.37 -3.33 3.34
H -1.20 0.88 -2.37
H 0.68 -1.41 -1.63
H 5.64 3.47 -3.18
H 1.83 2.26 0.13
O -3.49 0.59 1.04
H -0.12 -3.35 5.92
H -0.40 0.59 1.28
C -1.01 -0.10 -1.94
C 1.68 1.69 -0.79
C -1.49 -0.11 -0.49
C -1.26 -1.98 1.23
H -2.36 -0.49 2.09
H 3.79 1.18 -0.66
O -0.66 -3.04 1.33
C -1.41 -1.54 3.61
C -0.44 0.76 0.21
C -0.63 -2.60 5.35
H -4.64 0.21 -1.87
H -4.62 -0.96 -0.65
C 3.06 1.45 -1.42
H 1.09 2.32 -1.46
N -4.08 -0.32 -1.22
C -1.73 -0.86 4.76
S 3.56 3.02 -2.16
N -1.22 -1.54 5.84
C 5.24 2.60 -2.67
S 3.07 0.05 -2.59
H -1.52 -0.85 -2.55
S -3.12 0.67 -0.34
N -0.71 -2.65 3.99
C 0.89 0.42 -0.50
O -3.09 1.93 -1.01
H 1.18 -0.62 -3.84
N -1.70 -1.24 2.28
H 1.04 1.07 -3.36
H -0.69 1.80 0.04
H 5.86 2.37 -1.80
H -2.27 0.06 4.86
N -1.59 -1.48 -0.03
H -1.31 -2.16 -0.73
H 1.50 -0.24 0.13
H 5.22 1.75 -3.35
C 0.50 -0.34 -1.79